# Calculated geometry (isolated molecules, Å, at the energy minimum)

34
C12H19F3
H 0.915 0.120 0.208
H -0.955 -2.775 1.933
H 1.100 2.003 -2.919
H 0.005 1.739 1.831
C 0.255 1.668 -2.313
C -0.980 -0.522 -1.693
H -0.827 -3.136 -0.456
C 0.266 -0.988 1.921
C 0.265 0.137 -2.302
C 0.314 2.417 -0.980
H -0.646 1.992 -2.844
F 2.571 -1.267 1.468
H 0.744 -2.338 -0.553
H -0.352 -0.707 2.775
C -0.032 -2.434 1.466
H -1.757 1.900 -0.638
C -0.874 -0.956 -0.226
C -0.896 2.223 -0.051
H -1.600 1.064 1.625
H 1.173 -0.232 -1.815
H -1.177 3.185 0.379
H -1.829 0.151 -1.822
H -1.887 -1.014 0.191
C -0.655 1.255 1.108
F 2.008 0.423 2.679
C -0.224 -2.326 -0.044
H -1.227 -1.416 -2.269
F 1.919 -1.567 3.499
C 1.689 -0.848 2.390
C -0.036 -0.074 0.710
H 0.753 -3.130 1.754
H 0.402 3.478 -1.221
H 0.344 -0.182 -3.342
H 1.234 2.159 -0.448

Structure: FC(F)(F)[C@@H]1CC[C@@H]2CCCCCC[C@H]21

34
C12H19F3
F -0.965 -2.534 2.337
C 0.532 -1.209 -2.366
H -1.088 0.196 -2.261
H 2.245 1.256 0.770
C -0.281 1.993 1.277
H 1.123 0.823 -2.808
H -2.266 1.143 1.479
C -1.212 -0.966 -0.435
H 0.205 -0.203 2.631
H 0.907 -2.033 -1.752
H 2.482 -0.708 -0.562
H 0.551 2.212 1.950
C 2.323 0.229 -1.103
C -1.525 -1.330 2.532
H 3.321 0.593 -1.352
H -1.328 -2.026 -0.203
C 1.690 1.266 -0.173
H -1.600 -1.451 -2.460
C -0.885 -0.823 -1.924
H 1.834 2.263 -0.600
C 1.582 -0.086 -2.407
C -0.180 -0.365 0.522
C 0.205 1.086 0.128
F -1.685 -1.188 3.858
H -2.188 -0.507 -0.262
H -1.516 1.509 3.035
F -2.755 -1.379 2.005
H -0.671 2.945 0.920
H 2.335 -0.385 -3.138
C -1.320 1.161 2.022
C -0.672 -0.220 1.979
H 0.701 -1.006 0.512
H 0.456 -1.606 -3.380
H -0.355 1.351 -0.769

Structure: FC(F)(F)[C@@H]1CC[C@H]2CCCCCC[C@@H]21

34
C12H19F3
C 1.515 1.117 -0.612
C -0.399 -0.341 0.493
C 1.433 0.522 1.852
C -0.725 -1.270 -1.918
H -1.386 0.065 0.265
H 0.972 -1.616 -0.610
H 0.043 -1.919 1.921
H -0.622 -2.222 -2.445
C 0.847 1.907 -1.731
C -0.106 -1.447 -0.532
H 0.792 -0.506 3.694
F -2.539 -0.025 2.495
F -2.513 -1.999 1.634
H 0.884 -0.336 -3.010
C 0.625 0.834 0.591
H -0.672 -0.286 -3.795
C 0.384 0.002 2.822
H 1.975 1.392 2.223
C -0.182 -0.170 -2.827
H 1.575 2.055 -2.534
H -1.212 1.275 -1.591
F -1.837 -1.697 3.659
C -0.402 1.263 -2.324
H -0.238 0.828 3.170
H -0.740 1.891 -3.149
H -1.800 -1.111 -1.788
H 2.375 1.694 -0.261
H 1.926 0.183 -1.000
H 2.167 -0.261 1.636
C -0.430 -0.935 1.930
H -0.523 -2.373 -0.132
H 0.593 2.902 -1.356
C -1.829 -1.161 2.429
H 0.048 1.742 0.801

Structure: FC(F)(F)[C@@H]1CC[C@H]2CCCCCC[C@H]21

33
C14H18O
H 2.668 0.173 0.781
H -5.166 2.540 0.658
H 3.709 -1.252 0.740
C -2.861 0.202 2.689
H -0.223 -1.551 -0.509
C -3.293 1.507 0.700
H 1.082 -0.623 -3.156
C 0.233 0.531 -0.828
H -4.396 0.223 4.175
C 0.455 -0.907 -1.050
H -5.879 1.737 2.888
H 5.099 -0.582 -1.987
H 3.928 -1.403 -3.027
H -2.995 1.837 -0.285
H 2.006 -2.446 -0.841
H -0.743 2.101 0.220
H 4.360 0.323 0.286
C 3.475 -0.312 0.234
C 4.214 -1.219 -1.992
C -2.464 0.671 1.440
H 0.460 -2.298 -2.799
C 0.896 -1.389 -2.415
C -4.924 1.437 2.482
C 1.849 -1.460 -1.264
C -4.521 1.890 1.233
H 2.831 0.376 -1.685
H 4.489 -2.176 -1.544
C -0.590 1.039 0.088
C 3.072 -0.579 -1.211
O -1.249 0.232 0.982
H -2.198 -0.452 3.236
H 0.768 1.244 -1.441
C -4.091 0.586 3.203

Structure: CC(C)[C@@H]1C[C@@H]1/C=C\Oc1ccccc1